## Reaction enthalpies from bond strengths (calculated, isolated molecules, 298.15 K, bond dissociation enthalpies in kJ/mol, machine-learned potential, ±2 kJ/mol)

C=CCC(C)(C)OC + bromine, BrBr -> C=CCBr + COC(C)(C)Br; broken C-C in C=CCC(C)(C)OC 295, Br-Br in bromine, BrBr 192; formed C-Br in C=CCBr 235, C-Br in COC(C)(C)Br 296; ΔH 487 - 531 = -44 kJ/mol